# Calculated tautomeric equilibria (isolated molecules, 298.15 K, machine-learned potential, ±0.02 eV)

{"tautomer_a": "[O-][N+](O)=C=C(O)OO", "tautomer_b": "O=C(C[N+](=O)[O-])OO", "delta_h_a_to_b_ev": -2.455, "delta_g_a_to_b_ev": -2.499}
{"tautomer_a": "O=C(C=[N+]([O-])O)OO", "tautomer_b": "O=C(C[N+](=O)[O-])OO", "delta_h_a_to_b_ev": -0.241, "delta_g_a_to_b_ev": -0.295}
{"tautomer_a": "O=[N+]([O-])C=C(O)OO", "tautomer_b": "O=C(C[N+](=O)[O-])OO", "delta_h_a_to_b_ev": -0.516, "delta_g_a_to_b_ev": -0.551}
{"tautomer_a": "OOC(O)=Cc1ccc(C(F)(F)F)cc1", "tautomer_b": "O=C(Cc1ccc(C(F)(F)F)cc1)OO", "delta_h_a_to_b_ev": -0.957, "delta_g_a_to_b_ev": -0.931}
{"tautomer_a": "OOC(O)=Cc1ccccc1", "tautomer_b": "O=C(Cc1ccccc1)OO", "delta_h_a_to_b_ev": -0.994, "delta_g_a_to_b_ev": -0.969}
{"tautomer_a": "OOC(O)=Cc1cccs1", "tautomer_b": "O=C(Cc1cccs1)OO", "delta_h_a_to_b_ev": -0.925, "delta_g_a_to_b_ev": -0.892}
{"tautomer_a": "O=C(O)CC=C(O)OO", "tautomer_b": "O=C(O)CCC(=O)OO", "delta_h_a_to_b_ev": -1.052, "delta_g_a_to_b_ev": -1.057}
{"tautomer_a": "O=C(CC=C(O)O)OO", "tautomer_b": "O=C(O)CCC(=O)OO", "delta_h_a_to_b_ev": -0.981, "delta_g_a_to_b_ev": -1.006}
{"tautomer_a": "OOC(O)=CC=C(O)O", "tautomer_b": "O=C(O)CCC(=O)OO", "delta_h_a_to_b_ev": -1.976, "delta_g_a_to_b_ev": -1.952}
{"tautomer_a": "C=C(C)CC(=O)OOC(=C)O", "tautomer_b": "C=C(C)CC(=O)OOC(C)=O", "delta_h_a_to_b_ev": -1.024, "delta_g_a_to_b_ev": -1.054}
{"tautomer_a": "C=C(C)C=C(O)OOC(=C)O", "tautomer_b": "C=C(C)CC(=O)OOC(C)=O", "delta_h_a_to_b_ev": -1.952, "delta_g_a_to_b_ev": -1.981}
{"tautomer_a": "C=CCCC(=O)OOC(=C)O", "tautomer_b": "C=CCCC(=O)OOC(C)=O", "delta_h_a_to_b_ev": -1.004, "delta_g_a_to_b_ev": -1.062}
{"tautomer_a": "CC#CC=C(O)OOC(C)=O", "tautomer_b": "CC#CCC(=O)OOC(C)=O", "delta_h_a_to_b_ev": -0.689, "delta_g_a_to_b_ev": -0.693}
{"tautomer_a": "C=C(O)OOC(=O)CC#CC", "tautomer_b": "CC#CCC(=O)OOC(C)=O", "delta_h_a_to_b_ev": -1.005, "delta_g_a_to_b_ev": -1.046}